Computed conformers (isolated molecules, atoms numbered as in the SMILES, hydrogens last, from a machine-learned potential, ±0.004 eV)

N#C/C=C\C1CC1:

conformer: shape; energy above the lowest (eV)
1: C3-C4-C5-C6 36°; 0.000
2: C3-C4-C5-C6 145°; 0.050

N#C/C=C/C1CCC1:

1: C3-C4-C5-C6 128°; 0.000
2: C3-C4-C5-C6 131°; 0.037
3: C3-C4-C5-C6 105°; 0.058
4: C3-C4-C5-C6 53°; 0.086

N#C/C=C\C1CCC1:

1: C3-C4-C5-C6 129°; 0.000
2: C3-C4-C5-C6 -132°; 0.042
3: C3-C4-C5-C6 54°; 0.088

N#C/C=C/C=[N+]=[N-]:

1: C3-C4-C5-N6 -180°; 0.000
2: C3-C4-C5-N6 0°; 0.006

N#C/C=C/c1ccco1:

1: C3-C4-C5-C6 -180°; 0.000
2: C3-C4-C5-C6 -1°; 0.073

N#C/C=C\c1ccco1:

1: C3-C4-C5-C6 -1°; 0.000
2: C3-C4-C5-C6 -180°; 0.056